Acidities (calculated, isolated molecules, 298.15 K, from a machine-learned potential, ±0.5 kcal/mol)

N#Cc1cccc(N)n1:

ion formed	atom	deprotonation enthalpy (kcal/mol)
N#Cc1cccc([NH-])n1	N	349.2

N#Cc1cccc(O)n1:

ion formed	atom	deprotonation enthalpy (kcal/mol)
N#Cc1cccc([O-])n1	O	334.6

N#Cc1cccc(S)n1:

ion formed	atom	deprotonation enthalpy (kcal/mol)
N#Cc1cccc([S-])n1	S	328.5

NC(=O)c1cccc(-c2ccccc2)n1:

ion formed	atom	deprotonation enthalpy (kcal/mol)
[NH-]C(=O)c1cccc(-c2ccccc2)n1	N	359.8

NC(=O)c1cccc(Br)n1:

ion formed	atom	deprotonation enthalpy (kcal/mol)
[NH-]C(=O)c1cccc(Br)n1	N	356.9

NC(=O)c1cccc(C(=O)O)n1:

ion formed	atom	deprotonation enthalpy (kcal/mol)
NC(=O)c1cccc(C(=O)[O-])n1	O	334.5
[NH-]C(=O)c1cccc(C(=O)O)n1	N	347.0

NC(=O)c1cccc(C(N)=O)n1:

ion formed	atom	deprotonation enthalpy (kcal/mol)
[NH-]C(=O)c1cccc(C(N)=O)n1	N	352.4